**Computed reaction enthalpies from bond strengths (gas phase, 298.15 K, bond dissociation enthalpies in kJ/mol, machine-learned potential, ±3 kJ/mol)**

OCc1ccc2nc(C3CC3)[nH]c2c1 + F -> FC1CC1 + OCc1ccc2nc[nH]c2c1; broken C-C in OCc1ccc2nc(C3CC3)[nH]c2c1 501, F-H in F 570; formed C-F in FC1CC1 501, C-H in OCc1ccc2nc[nH]c2c1 483; ΔH 1071 - 984 = 87 kJ/mol